Relaxed molecules: calculated positions (Å); atoms in no particular order

atom x y z
C1 4.323 0.295 -1.704
H2 -2.079 -3.686 -1.305
C3 -2.491 2.506 0.687
H4 -1.442 -4.089 0.291
H5 1.069 -0.220 1.503
H6 -0.554 -4.560 -1.159
F7 -4.573 2.099 1.693
H8 4.810 1.124 -2.205
C9 -0.689 0.918 1.031
H10 -1.177 -0.777 2.249
O11 2.384 1.721 -1.632
H12 0.434 0.495 -1.382
C13 0.721 0.485 0.749
C14 -0.443 -2.514 -0.688
C15 -2.857 0.535 2.046
C16 -1.543 0.144 1.814
H17 1.383 1.350 0.749
H18 -3.526 -0.053 2.657
C19 0.836 -0.178 -0.626
C20 0.153 -1.466 -0.681
H21 4.378 -0.606 -2.311
H22 -0.525 2.708 -0.140
H23 4.824 0.089 -0.759
C24 -1.180 2.098 0.470
C25 -3.303 1.711 1.475
H26 -2.880 3.418 0.262
C27 2.891 0.646 -1.437
C28 -1.168 -3.779 -0.716
O29 2.228 -0.414 -0.932

SMILES: CC#C[C@@H](Cc1ccc(F)cc1)OC(C)=O

---

atom x y z
C1 1.811 2.842 0.058
N2 0.124 -1.987 0.072
H3 -0.231 2.929 -0.686
O4 0.536 0.709 1.394
H5 -3.553 -0.262 -0.615
H6 2.694 -0.766 0.307
H7 -1.465 -0.453 1.615
H8 2.590 2.100 0.213
H9 2.645 -2.532 0.289
C10 0.558 2.199 -0.504
H11 -3.780 -1.127 0.911
H12 2.189 3.598 -0.627
C13 2.484 -1.638 -0.312
C14 0.003 1.131 0.396
H15 1.612 3.315 1.018
H16 -3.593 0.630 0.910
O17 0.782 -1.080 -1.902
C18 1.065 -1.539 -0.809
C19 -1.285 -1.725 -0.117
H20 0.438 -2.143 1.014
H21 0.750 1.711 -1.462
O22 -1.173 0.683 -0.078
H23 -1.860 -2.569 0.264
H24 -1.458 -1.640 -1.189
C25 -1.770 -0.455 0.568
C26 -3.267 -0.292 0.436
H27 3.156 -1.641 -1.165

SMILES: CCC(=O)O[C@@H](C)CNC(C)=O

---

atom x y z
H1 -2.702 -0.072 0.810
C2 -1.790 -0.627 0.937
C3 0.754 1.357 -0.596
H4 -2.426 -2.762 1.293
C5 0.005 1.246 0.656
H6 0.276 -3.143 1.430
C7 -0.534 -0.123 0.883
O8 2.957 2.362 -2.896
O9 0.384 -1.107 1.081
C10 1.368 1.434 -1.626
H11 -0.828 1.948 0.631
C12 -1.646 -2.031 1.187
C13 -0.314 -2.261 1.262
H14 0.654 1.541 1.482
O15 1.764 0.726 -3.708
N16 2.079 1.513 -2.826

SMILES: O=[N+]([O-])C#CCc1ccco1